**Conformers, computed (isolated molecules, atoms numbered as in the SMILES, hydrogens last, machine-learned potential, ±0.1 kcal/mol)**

CCO[C@@]12C[C@@H](Cl)NC[C@H]1SC[C@@]2(C)NC:

conformer: shape | ΔE (kcal/mol)
1: C1-C2-O3-C4 141°; C2-O3-C4-C5 46°; C12-C13-N15-C16 -68°; O3 on C4 axial; C13 on C4 equatorial; Cl7 on C6 axial; S11 on C10 equatorial | 0.00
2: C1-C2-O3-C4 136°; C2-O3-C4-C5 54°; C12-C13-N15-C16 -162°; O3 on C4 axial; C13 on C4 equatorial; Cl7 on C6 axial; S11 on C10 equatorial | 0.56
3: C1-C2-O3-C4 168°; C2-O3-C4-C5 49°; C12-C13-N15-C16 6°; O3 on C4 axial; C13 on C4 equatorial; Cl7 on C6 axial; S11 on C10 equatorial | 1.91
4: C1-C2-O3-C4 171°; C2-O3-C4-C5 -179°; C12-C13-N15-C16 174°; O3 on C4 axial; C13 on C4 equatorial; Cl7 on C6 axial; S11 on C10 equatorial | 3.18

CCO[C@@]12C[C@@H](OCO)CC[C@@H]1[C@@]2(C)/C=N/O:

1: C1-C2-O3-C4 174°; C2-O3-C4-C5 71°; C5-C6-O7-C8 -54°; C6-O7-C8-O9 -58°; O7-C8-O9-H28 -65° | 0.00
2: C1-C2-O3-C4 -171°; C2-O3-C4-C5 -73°; C5-C6-O7-C8 -87°; C6-O7-C8-O9 -72°; O7-C8-O9-H28 -62° | 0.77
3: C1-C2-O3-C4 176°; C2-O3-C4-C5 71°; C5-C6-O7-C8 -156°; C6-O7-C8-O9 71°; O7-C8-O9-H28 63° | 1.05
4: C1-C2-O3-C4 178°; C2-O3-C4-C5 74°; C5-C6-O7-C8 41°; C6-O7-C8-O9 63°; O7-C8-O9-H28 -97°; hydrogen bond O9-H···O3 1.89 Å | 3.03

CCO[C@@]12C[C@@H](OCO)CC[C@@H]1[C@]2(C)/C=N/O:

1: C1-C2-O3-C4 174°; C2-O3-C4-C5 70°; C5-C6-O7-C8 -57°; C6-O7-C8-O9 -60°; O7-C8-O9-H28 -64° | 0.00
2: C1-C2-O3-C4 180°; C2-O3-C4-C5 -79°; C5-C6-O7-C8 -96°; C6-O7-C8-O9 69°; O7-C8-O9-H28 64° | 0.65
3: C1-C2-O3-C4 -175°; C2-O3-C4-C5 -77°; C5-C6-O7-C8 -142°; C6-O7-C8-O9 -71°; O7-C8-O9-H28 -65° | 0.94
4: C1-C2-O3-C4 170°; C2-O3-C4-C5 64°; C5-C6-O7-C8 -148°; C6-O7-C8-O9 75°; O7-C8-O9-H28 -84° | 1.59
5: C1-C2-O3-C4 167°; C2-O3-C4-C5 64°; C5-C6-O7-C8 -71°; C6-O7-C8-O9 -167°; O7-C8-O9-H28 -61° | 2.72

CCO[C@@]12C[C@@H]1C[C@H](C#C[C@]13CC[C@@H]1CCO3)CC[C@H]2C(C)=O:

1: C1-C2-O3-C4 164°; C2-O3-C4-C5 -145°; C19-C20-C21-C22 -172° | 0.00
2: C1-C2-O3-C4 158°; C2-O3-C4-C5 60°; C19-C20-C21-C22 -157° | 1.15
3: C1-C2-O3-C4 -146°; C2-O3-C4-C5 -117°; C19-C20-C21-C22 179° | 1.41
4: C1-C2-O3-C4 174°; C2-O3-C4-C5 55°; C19-C20-C21-C22 33° | 1.78
5: C1-C2-O3-C4 68°; C2-O3-C4-C5 -156°; C19-C20-C21-C22 -172° | 2.04

CCO[C@@]12C[C@@H]1CCO[C@@H]2CN:

1: C1-C2-O3-C4 -176°; C2-O3-C4-C5 -136°; O9-C10-C11-N12 61°; C10-C11-N12-H28 -52° | 0.00
2: C1-C2-O3-C4 169°; C2-O3-C4-C5 -146°; O9-C10-C11-N12 168°; C10-C11-N12-H28 -177°; hydrogen bond N12-H···O3 2.30 Å | 0.22
3: C1-C2-O3-C4 -119°; C2-O3-C4-C5 -141°; O9-C10-C11-N12 66°; C10-C11-N12-H28 -61° | 0.81
4: C1-C2-O3-C4 169°; C2-O3-C4-C5 -141°; O9-C10-C11-N12 -58°; C10-C11-N12-H28 53° | 0.83
5: C1-C2-O3-C4 -176°; C2-O3-C4-C5 -138°; O9-C10-C11-N12 59°; C10-C11-N12-H28 -49° | 2.06

CCO[C@@]12CC[C@@H](B(O)O)C[C@@H]1CCCO2:

1: C1-C2-O3-C4 161°; C2-O3-C4-C5 62°; C6-C7-B8-O9 157°; C7-B8-O9-H27 178°; C7-B8-O10-H28 3° | 0.00
2: C1-C2-O3-C4 162°; C2-O3-C4-C5 63°; C6-C7-B8-O9 -62°; C7-B8-O9-H27 178°; C7-B8-O10-H28 -178° | 2.96
3: C1-C2-O3-C4 177°; C2-O3-C4-C5 -59°; C6-C7-B8-O9 96°; C7-B8-O9-H27 -177°; C7-B8-O10-H28 -4° | 3.50
4: C1-C2-O3-C4 168°; C2-O3-C4-C5 55°; C6-C7-B8-O9 6°; C7-B8-O9-H27 178°; C7-B8-O10-H28 -179° | 5.14